Molecules relaxed and distorted: computed positions (Å); atoms in the order of the SMILES, hydrogens last

# O=C(O)CC(=S)OCCO

Relaxed:
atom x y z
O1 -0.560 -0.760 -1.696
C2 -0.796 0.395 -1.945
O3 -1.150 0.818 -3.168
C4 -0.742 1.550 -0.973
C5 -0.503 1.061 0.427
S6 -1.640 1.061 1.591
O7 0.747 0.628 0.519
C8 1.154 -0.130 1.675
C9 0.694 -1.564 1.524
O10 1.181 -2.149 0.338
H11 -1.158 0.039 -3.740
H12 0.075 2.202 -1.287
H13 -1.673 2.106 -1.035
H14 2.238 -0.071 1.657
H15 0.752 0.332 2.575
H16 1.094 -2.139 2.359
H17 -0.396 -1.610 1.573
H18 0.683 -1.768 -0.394

9.972 eV higher:
atom x y z
O1 -0.662 -0.862 -1.549
C2 -0.879 0.540 -1.920
O3 -1.182 0.742 -3.175
C4 -0.760 1.604 -1.070
C5 -0.313 1.277 0.464
S6 -1.784 1.215 1.638
O7 0.881 0.646 0.705
C8 1.121 -0.131 1.868
C9 0.668 -1.689 1.649
O10 1.118 -2.127 0.202
H11 -1.078 0.202 -3.919
H12 0.094 2.075 -1.278
H13 -1.516 1.951 -1.028
H14 2.289 -0.142 1.674
H15 0.907 0.237 2.602
H16 1.070 -2.265 2.327
H17 -0.391 -1.487 1.545
H18 0.759 -1.817 -0.481

# CC(C)[C@H]1CCC[C@H]1ON=O

2.238 eV higher:
atom x y z
C1 1.397 -1.576 1.706
C2 1.179 -0.620 0.550
C3 2.048 -1.085 -0.499
C4 -0.224 -0.492 0.122
C5 -1.139 0.177 1.189
C6 -2.288 0.953 0.415
C7 -2.034 0.800 -1.061
C8 -0.509 0.491 -1.115
O9 0.276 1.697 -0.843
N10 0.831 2.098 -1.959
O11 1.442 3.177 -1.872
H12 0.616 -1.278 2.528
H13 2.385 -1.758 2.035
H14 0.849 -2.587 1.368
H15 1.598 0.410 0.859
H16 2.075 -0.359 -1.321
H17 1.751 -1.964 -1.009
H18 3.087 -1.253 -0.287
H19 -0.674 -1.436 -0.255
H20 -0.648 0.719 1.916
H21 -1.675 -0.725 1.770
H22 -2.198 2.120 0.737
H23 -3.244 0.665 0.650
H24 -2.469 -0.137 -1.483
H25 -2.208 1.598 -1.679
H26 -0.106 0.126 -1.931

Relaxed:
atom x y z
C1 1.281 -1.581 1.689
C2 1.189 -0.602 0.522
C3 2.065 -1.078 -0.631
C4 -0.263 -0.428 0.088
C5 -1.201 0.138 1.174
C6 -2.270 0.978 0.435
C7 -1.981 0.778 -1.059
C8 -0.489 0.500 -1.104
O9 0.225 1.733 -0.864
N10 0.901 2.137 -2.031
O11 1.463 3.154 -1.865
H12 0.693 -1.248 2.544
H13 2.315 -1.696 2.016
H14 0.915 -2.564 1.388
H15 1.552 0.373 0.856
H16 2.088 -0.363 -1.452
H17 1.697 -2.030 -1.021
H18 3.090 -1.233 -0.297
H19 -0.640 -1.408 -0.229
H20 -0.632 0.766 1.860
H21 -1.647 -0.659 1.766
H22 -2.159 2.030 0.691
H23 -3.284 0.685 0.694
H24 -2.501 -0.104 -1.438
H25 -2.261 1.628 -1.678
H26 -0.142 0.095 -2.053

# C#C/C=C/CSC

Relaxed:
atom x y z
C1 -0.331 2.367 2.730
C2 -0.530 1.664 1.770
C3 -0.788 0.818 0.652
C4 -0.100 0.877 -0.496
C5 -0.355 -0.036 -1.642
S6 1.038 -1.162 -1.934
C7 0.956 -2.121 -0.414
H8 -0.150 2.992 3.570
H9 -1.592 0.098 0.760
H10 0.712 1.586 -0.599
H11 -1.264 -0.619 -1.489
H12 -0.460 0.521 -2.573
H13 1.765 -2.847 -0.456
H14 1.092 -1.484 0.458
H15 0.007 -2.650 -0.343

0.993 eV higher:
atom x y z
C1 -0.331 2.367 2.730
C2 -0.530 1.664 1.770
C3 -0.788 0.818 0.652
C4 -0.100 0.877 -0.496
C5 -0.355 -0.036 -1.642
S6 1.038 -1.162 -1.934
C7 0.956 -2.121 -0.414
H8 -0.150 2.992 3.570
H9 -1.592 0.098 0.760
H10 0.712 1.586 -0.599
H11 -1.264 -0.619 -1.489
H12 -0.460 0.521 -2.573
H13 1.765 -2.847 -0.456
H14 1.132 -1.294 0.719
H15 0.007 -2.650 -0.343

# N#Cc1ccc([C@H]2COC(=O)C2)cc1

Relaxed:
atom x y z
N1 2.293 0.711 -4.991
C2 1.782 0.505 -3.973
C3 1.151 0.250 -2.710
C4 1.419 1.078 -1.618
C5 0.808 0.828 -0.400
C6 -0.073 -0.245 -0.246
C7 -0.731 -0.526 1.076
C8 0.256 -0.804 2.216
O9 -0.453 -0.505 3.424
C10 -1.487 0.341 3.168
O11 -2.192 0.770 4.030
C12 -1.553 0.611 1.678
C13 -0.329 -1.064 -1.345
C14 0.274 -0.824 -2.572
H15 2.101 1.908 -1.731
H16 1.023 1.479 0.436
H17 -1.376 -1.399 0.967
H18 1.132 -0.158 2.152
H19 0.578 -1.841 2.264
H20 -1.092 1.584 1.494
H21 -2.583 0.655 1.341
H22 -1.010 -1.897 -1.240
H23 0.067 -1.459 -3.420

0.358 eV higher:
atom x y z
N1 2.281 0.698 -5.027
C2 1.768 0.513 -3.972
C3 1.128 0.258 -2.701
C4 1.426 1.090 -1.592
C5 0.799 0.830 -0.414
C6 -0.063 -0.248 -0.268
C7 -0.719 -0.537 1.111
C8 0.233 -0.815 2.188
O9 -0.453 -0.540 3.434
C10 -1.475 0.355 3.156
O11 -2.171 0.762 3.995
C12 -1.555 0.618 1.674
C13 -0.309 -1.075 -1.338
C14 0.245 -0.809 -2.591
H15 2.101 1.913 -1.729
H16 1.025 1.493 0.425
H17 -1.364 -1.406 0.979
H18 1.138 -0.195 2.141
H19 0.555 -1.845 2.266
H20 -1.063 1.630 1.479
H21 -2.581 0.683 1.368
H22 -0.979 -1.895 -1.238
H23 0.029 -1.443 -3.393

# O=C[C@H](O)[C@@H](O)c1cccs1

0.241 eV higher:
atom x y z
O1 1.923 1.267 -2.459
C2 1.484 0.866 -1.421
C3 0.992 -0.501 -1.292
O4 1.100 -1.258 -2.443
C5 -0.508 -0.551 -0.836
O6 -0.936 -1.889 -0.831
C7 -0.734 0.063 0.482
C8 -0.402 -0.471 1.694
C9 -0.724 0.412 2.774
C10 -1.291 1.609 2.346
S11 -1.463 1.568 0.623
H12 1.446 1.536 -0.509
H13 1.492 -1.036 -0.442
H14 1.470 -0.623 -3.088
H15 -1.075 -0.013 -1.614
H16 -0.619 -2.317 -1.649
H17 0.065 -1.430 1.813
H18 -0.548 0.178 3.839
H19 -1.641 2.409 2.939

Relaxed:
atom x y z
O1 1.874 1.282 -2.493
C2 1.472 0.893 -1.421
C3 0.970 -0.520 -1.252
O4 1.133 -1.241 -2.444
C5 -0.515 -0.551 -0.854
O6 -0.935 -1.897 -0.811
C7 -0.740 0.062 0.491
C8 -0.402 -0.456 1.711
C9 -0.723 0.419 2.784
C10 -1.294 1.583 2.356
S11 -1.459 1.613 0.653
H12 1.451 1.546 -0.539
H13 1.536 -0.996 -0.444
H14 1.468 -0.609 -3.096
H15 -1.079 0.002 -1.615
H16 -0.618 -2.303 -1.627
H17 0.036 -1.435 1.828
H18 -0.542 0.193 3.824
H19 -1.634 2.415 2.947

# CC(=O)CN=C=S

0.205 eV higher:
atom x y z
C1 -0.178 -1.713 -0.764
C2 0.163 -0.562 0.081
O3 0.777 -0.653 1.127
C4 -0.324 0.816 -0.384
N5 -0.040 1.870 0.492
C6 0.540 2.088 1.554
S7 1.168 2.546 2.858
H8 0.168 -1.549 -1.832
H9 -1.285 -1.853 -0.832
H10 0.312 -2.625 -0.392
H11 0.116 0.987 -1.371
H12 -1.433 0.742 -0.531

Relaxed:
atom x y z
C1 -0.167 -1.729 -0.792
C2 0.161 -0.567 0.106
O3 0.757 -0.676 1.146
C4 -0.325 0.790 -0.395
N5 -0.052 1.857 0.498
C6 0.495 2.076 1.542
S7 1.155 2.559 2.885
H8 0.184 -1.539 -1.806
H9 -1.248 -1.862 -0.840
H10 0.294 -2.631 -0.403
H11 0.145 0.990 -1.361
H12 -1.399 0.732 -0.581